**Vibrations (calculated, isolated molecules, harmonic)**

CS/C=N/OC(=O)CC1CCC1, C8H13NO2S:

Vibrational wavenumbers, cm⁻¹: 14, 28, 51, 65, 89, 128, 170, 175, 209, 212, 288, 307, 330, 381, 418, 525, 578, 642, 710, 733, 775, 799, 867, 890, 915, 929, 935, 938, 968, 980, 983, 994, 1016, 1061, 1124, 1149, 1163, 1205, 1226, 1258, 1260, 1270, 1279, 1298, 1307, 1351, 1362, 1417, 1464, 1465, 1480, 1484, 1491, 1519, 1611, 1836, 3041, 3049, 3051, 3064, 3069, 3073, 3089, 3114, 3125, 3136, 3142, 3165, 3168
Zero-point energy: 534.8 kJ/mol
Entropy at 298.15 K (vibrations below 60 cm^-1 counted as 60): 489.8 J/(mol K)
Rotational constants (GHz): 3.167, 0.252, 0.242

CS/C=C/N(C)CC=O, C6H11NOS:

Vibrational wavenumbers, cm⁻¹: 40, 54, 104, 127, 134, 165, 195, 216, 249, 288, 320, 398, 451, 499, 719, 724, 751, 781, 836, 896, 931, 960, 973, 994, 1070, 1120, 1150, 1226, 1239, 1313, 1351, 1355, 1381, 1405, 1411, 1446, 1465, 1473, 1490, 1493, 1524, 1666, 1792, 2908, 3017, 3021, 3043, 3065, 3092, 3125, 3135, 3142, 3167, 3178
Zero-point energy: 431.1 kJ/mol
Entropy at 298.15 K (vibrations below 60 cm^-1 counted as 60): 439.7 J/(mol K)
Rotational constants (GHz): 2.497, 0.643, 0.589

CS/C=C\N(C)CC=O, C6H11NOS:

Vibrational wavenumbers, cm⁻¹: 56, 92, 118, 136, 165, 176, 192, 225, 243, 278, 324, 428, 504, 660, 706, 717, 731, 742, 800, 858, 949, 964, 982, 1000, 1060, 1104, 1149, 1196, 1243, 1331, 1350, 1371, 1399, 1412, 1419, 1454, 1470, 1472, 1491, 1492, 1533, 1668, 1776, 2933, 3022, 3030, 3041, 3095, 3098, 3129, 3138, 3143, 3153, 3174
Zero-point energy: 433.0 kJ/mol
Entropy at 298.15 K (vibrations below 60 cm^-1 counted as 60): 427.8 J/(mol K)
Rotational constants (GHz): 2.170, 1.047, 0.869

N[C@@H](S)C(=O)NCB(O)O, C3H9BN2O3S:

Vibrational wavenumbers, cm⁻¹: 41, 55, 77, 152, 165, 186, 233, 264, 282, 311, 368, 382, 442, 527, 555, 616, 641, 660, 731, 767, 779, 848, 868, 885, 949, 977, 1040, 1099, 1104, 1163, 1202, 1274, 1296, 1303, 1325, 1336, 1424, 1461, 1469, 1578, 1646, 1721, 2692, 3019, 3054, 3121, 3494, 3552, 3590, 3592, 3849
Zero-point energy: 383.8 kJ/mol
Entropy at 298.15 K (vibrations below 60 cm^-1 counted as 60): 441.7 J/(mol K)
Rotational constants (GHz): 2.660, 0.514, 0.489

C=CC[C@@](N)(C#N)c1ccc([N+](=O)[O-])cc1, C11H11N3O2:

Vibrational wavenumbers, cm⁻¹: 27, 50, 56, 77, 96, 120, 153, 170, 202, 254, 272, 305, 335, 376, 400, 419, 432, 441, 510, 530, 533, 573, 616, 638, 705, 720, 752, 771, 857, 858, 874, 878, 896, 942, 957, 975, 992, 1007, 1026, 1034, 1040, 1115, 1125, 1135, 1186, 1201, 1235, 1278, 1302, 1326, 1328, 1346, 1362, 1387, 1438, 1457, 1480, 1533, 1587, 1646, 1654, 1659, 1692, 2275, 3052, 3110, 3145, 3159, 3195, 3213, 3236, 3236, 3241, 3498, 3589
Zero-point energy: 546.0 kJ/mol
Entropy at 298.15 K (vibrations below 60 cm^-1 counted as 60): 513.4 J/(mol K)
Rotational constants (GHz): 1.292, 0.253, 0.231

O=S(=O)(c1cncs1)[C@@H]1C[C@](CCO)(/N=N/c2ccncn2)CO1, C13H15N5O4S2:

Vibrational wavenumbers, cm⁻¹: 16, 22, 31, 41, 43, 55, 71, 84, 104, 125, 140, 142, 159, 211, 223, 235, 243, 255, 275, 309, 314, 337, 351, 379, 401, 419, 453, 474, 502, 514, 556, 579, 602, 611, 613, 662, 680, 698, 715, 768, 776, 794, 828, 835, 860, 865, 890, 894, 909, 937, 956, 968, 976, 981, 1007, 1020, 1029, 1047, 1087, 1095, 1096, 1117, 1128, 1141, 1156, 1176, 1184, 1189, 1204, 1223, 1247, 1258, 1258, 1279, 1296, 1304, 1315, 1322, 1329, 1336, 1352, 1383, 1388, 1398, 1404, 1418, 1460, 1469, 1489, 1498, 1508, 1523, 1530, 1586, 1612, 1617, 3025, 3042, 3046, 3056, 3070, 3077, 3103, 3131, 3171, 3184, 3195, 3230, 3243, 3245, 3859
Zero-point energy: 765.8 kJ/mol
Entropy at 298.15 K (vibrations below 60 cm^-1 counted as 60): 658.4 J/(mol K)
Rotational constants (GHz): 0.307, 0.136, 0.109